A molecule relaxed and distorted: calculated positions (Å); atoms in the order of the SMILES, hydrogens last

O=C(CCCl)O/N=C/c1cccs1:

877.7 kJ/mol higher:
21
positions
O -0.380 3.491 -1.117
C -0.043 2.644 -0.777
C 1.172 2.289 0.099
C 1.841 3.753 0.338
Cl 3.336 3.443 1.316
O -0.855 1.627 -1.034
N -0.447 0.370 -0.369
C -1.067 -0.581 -0.540
C -0.888 -1.940 -0.207
C -1.818 -3.111 -0.389
C -1.254 -4.233 0.210
C -0.075 -3.935 0.876
S 0.425 -2.373 0.729
H 1.862 1.762 -0.258
H 0.852 1.812 1.092
H 1.152 4.376 0.813
H 2.200 4.265 -0.611
H -2.114 -0.568 -1.083
H -2.564 -3.018 -0.708
H -1.499 -5.286 0.272
H 0.664 -4.678 1.529

Relaxed:
21
positions
O -0.454 3.620 -1.206
C -0.107 2.580 -0.725
C 1.118 2.396 0.129
C 1.806 3.729 0.328
Cl 3.254 3.510 1.350
O -0.886 1.483 -0.973
N -0.394 0.300 -0.381
C -1.203 -0.659 -0.631
C -0.923 -1.988 -0.141
C -1.718 -3.095 -0.312
C -1.173 -4.256 0.292
C 0.021 -4.002 0.907
S 0.494 -2.364 0.759
H 1.784 1.677 -0.346
H 0.834 1.953 1.083
H 1.160 4.441 0.832
H 2.134 4.158 -0.612
H -2.106 -0.495 -1.213
H -2.653 -3.067 -0.852
H -1.641 -5.227 0.274
H 0.650 -4.695 1.439